Reaction enthalpies from bond strengths (computed, gas phase, 298.15 K, bond dissociation enthalpies in kJ/mol, ±1.8 kJ/mol)

C=COCC + S (hydrogen sulfide) -> C=C(S)OCC + [H][H] (hydrogen)
Broken: C-H in C=COCC 458.8, S-H in S (hydrogen sulfide) 380.5
Formed: C-S in C=C(S)OCC 355.8, H-H in [H][H] (hydrogen) 435.4
ΔH = 839.3 - 791.2 = 48.1 kJ/mol